Calculated bond dissociation enthalpy by substituent (gas phase, 298.15 K, from a machine-learned potential, ±1.8 kJ/mol)

| substituent | molecule | product | bond dissociation enthalpy (kJ/mol) |
| --- | --- | --- | --- |
| H | CC(O)C(C)(C)C | C[CH]C(C)(C)C + [OH] | 398.5 |
| cyclobutyl | CC(C)(C)C(O)CC1CCC1 | CC(C)(C)[CH]CC1CCC1 + [OH] | 399.5 |
| fluoromethyl | CC(C)(C)C(O)CCF | CC(C)(C)[CH]CCF + [OH] | 402.1 |
| trifluoromethoxy | CC(C)(C)C(O)COC(F)(F)F | CC(C)(C)[CH]COC(F)(F)F + [OH] | 403.5 |
| hydroxymethyl | CC(C)(C)C(O)CCO | CC(C)(C)[CH]CCO + [OH] | 405.2 |
| methoxymethyl | COCCC(O)C(C)(C)C | COCC[CH]C(C)(C)C + [OH] | 409.5 |
| acetyl | CC(=O)CC(O)C(C)(C)C | CC(=O)C[CH]C(C)(C)C + [OH] | 410.0 |